Computed geometry (gas phase, Å, at the energy minimum)

39
C15H16N4O3S
H -1.021 0.546 -1.074
C 2.643 -0.283 2.040
H -2.602 -1.802 -5.769
H 1.325 2.685 2.990
H 2.098 2.336 -2.548
C -0.386 0.725 1.410
N -1.433 -0.788 -4.444
N -1.843 -0.049 -1.040
N -1.261 -0.344 -3.204
C -2.192 -0.575 -2.275
C 1.953 1.025 1.708
N -1.350 1.129 3.361
H -4.097 -1.435 -1.742
C -2.533 -1.469 -4.743
O 2.615 -0.853 3.100
H 4.720 -1.895 1.972
O -3.619 -0.673 0.265
O 3.312 -0.743 0.970
C -2.327 0.648 2.529
H 2.716 1.701 1.325
C 0.867 0.778 0.604
C 3.985 -1.991 1.178
C -2.519 -0.158 0.152
H 1.655 0.640 -2.286
H -3.340 0.504 2.861
H 1.078 -0.134 0.044
C -3.376 -1.282 -2.528
H 1.654 1.176 3.863
C -0.168 1.169 2.677
S 0.751 2.121 -0.620
C 1.232 1.598 2.953
H 3.269 -2.764 1.446
C -3.536 -1.743 -3.813
H -4.415 -2.299 -4.102
H -1.489 1.378 4.323
H 4.465 -2.223 0.234
H 2.948 1.397 -1.306
C 1.991 1.554 -1.800
C -1.771 0.395 1.292
SMILES: COC(=O)[C@@H]1Cc2[nH]cc(C(=O)Nc3cccnn3)c2[C@H]1SC

13
C2H6FNO2S
O 0.091 2.090 1.106
N -1.095 0.164 0.175
H 2.493 0.659 0.536
C -1.347 -0.839 -0.789
H 1.653 -0.788 -0.099
H -2.393 -1.129 -0.745
H 1.424 -0.287 1.607
F -0.598 -1.993 -0.549
S 0.258 1.093 0.103
H -1.450 0.026 1.109
H -1.072 -0.469 -1.771
O 0.442 1.421 -1.272
C 1.594 0.051 0.588
SMILES: CS(=O)(=O)NCF

32
C11H17NO2S
H 5.521 0.022 1.486
H 1.944 1.310 -0.709
C -2.921 2.046 -2.125
C -1.059 -1.276 -0.463
H 0.494 1.683 0.227
C 1.369 -1.708 2.314
C 0.114 0.677 -1.651
C -0.246 -0.916 0.763
H -0.626 -2.264 2.269
H 2.124 -2.469 2.121
C 0.968 0.930 -0.404
H -0.068 1.612 -2.182
H -0.527 -2.053 -1.017
C 1.109 -0.366 0.363
H -3.327 1.417 -2.912
H -2.043 -1.665 -0.202
C 3.270 -0.202 1.636
N 0.111 -2.051 1.613
H -2.058 2.610 -2.465
H 0.679 0.039 -2.336
O -3.630 0.237 -0.415
H 1.413 0.464 2.308
H 1.599 -1.116 -0.270
O -1.930 1.910 0.267
S -2.485 1.042 -0.735
H 1.235 -1.632 3.394
C 4.467 -0.085 1.551
H -3.685 2.724 -1.752
C -1.213 -0.051 -1.381
H -0.775 -0.132 1.321
C 1.824 -0.357 1.714
H -1.646 -0.382 -2.328
SMILES: C#C[C@@H]1CN[C@@H]2C[C@@H](S(C)(=O)=O)CC[C@@H]12